## Bond lengths and angles, calculated (isolated molecules, atoms numbered as in the SMILES, hydrogens last)

### C[C@H](C#N)[C@]1(COc2cnncc2P(C)C)CC[C@@H]1Cl

| bond | length (Å) |
| --- | --- |
| C1-C2 | 1.533 |
| C2-C3 | 1.471 |
| C3#N4 | 1.157 |
| C2-C5 | 1.542 |
| C5-C6 | 1.519 |
| C6-O7 | 1.424 |
| O7-C8 | 1.352 |
| C8:C9 | 1.394 |
| C9:N10 | 1.333 |
| N10:N11 | 1.325 |
| N11:C12 | 1.336 |
| C12:C13 | 1.394 |
| C13-P14 | 1.827 |
| P14-C15 | 1.840 |
| P14-C16 | 1.833 |
| C5-C17 | 1.553 |
| C17-C18 | 1.549 |
| C18-C19 | 1.532 |
| C19-Cl20 | 1.779 |
| C19-C5 | 1.550 |
| C13:C8 | 1.391 |

| angle | value (degrees) |
| --- | --- |
| C1-C2-C3 | 108.0 |
| C1-C2-C5 | 116.8 |
| C3-C2-C5 | 108.8 |
| C2-C3-N4 | 178.3 |
| C2-C5-C6 | 108.7 |
| C2-C5-C17 | 114.1 |
| C2-C5-C19 | 115.1 |
| C6-C5-C17 | 117.1 |
| C6-C5-C19 | 113.9 |
| C17-C5-C19 | 86.8 |
| C5-C6-O7 | 107.9 |
| C6-O7-C8 | 118.0 |
| O7-C8-C9 | 124.6 |
| O7-C8-C13 | 117.1 |

### CC(C)(CC(=O)Oc1cnn[nH]1)[C@H]1Cc2nncnc21

| bond | length (Å) |
| --- | --- |
| C1-C2 | 1.529 |
| C2-C3 | 1.527 |
| C2-C4 | 1.545 |
| C4-C5 | 1.502 |
| C5=O6 | 1.201 |
| C5-O7 | 1.361 |
| O7-C8 | 1.361 |
| C8:C9 | 1.368 |
| C9:N10 | 1.360 |
| N10:N11 | 1.303 |
| N11:N12 | 1.344 |
| C2-C13 | 1.534 |
| C13-C14 | 1.590 |
| C14-C15 | 1.512 |
| C15:N16 | 1.308 |
| N16:N17 | 1.358 |
| N17:C18 | 1.329 |
| C18:N19 | 1.362 |
| N19:C20 | 1.308 |
| N12:C8 | 1.344 |
| C20-C13 | 1.524 |
| C20:C15 | 1.391 |

| angle | value (degrees) |
| --- | --- |
| C1-C2-C3 | 109.8 |
| C1-C2-C4 | 106.5 |
| C1-C2-C13 | 108.5 |
| C3-C2-C4 | 110.5 |
| C3-C2-C13 | 111.5 |
| C4-C2-C13 | 110.0 |
| C2-C4-C5 | 114.6 |
| C4-C5-O6 | 125.7 |
| C4-C5-O7 | 110.4 |
| O6-C5-O7 | 123.8 |
| C5-O7-C8 | 120.5 |
| O7-C8-C9 | 127.3 |
| O7-C8-N12 | 127.4 |
| C9-C8-N12 | 105.3 |

### C=C(CO/C=C\C(F)F)C(=O)O

| bond | length (Å) |
| --- | --- |
| C1=C2 | 1.334 |
| C2-C3 | 1.504 |
| C3-O4 | 1.417 |
| O4-C5 | 1.355 |
| C5=C6 | 1.332 |
| C6-C7 | 1.482 |
| C7-F8 | 1.367 |
| C7-F9 | 1.362 |
| C2-C10 | 1.481 |
| C10=O11 | 1.208 |
| C10-O12 | 1.345 |

| angle | value (degrees) |
| --- | --- |
| C1-C2-C3 | 124.2 |
| C1-C2-C10 | 122.2 |
| C3-C2-C10 | 113.5 |
| C2-C3-O4 | 112.2 |
| C3-O4-C5 | 114.9 |
| O4-C5-C6 | 122.3 |
| C5-C6-C7 | 122.8 |
| C6-C7-F8 | 110.2 |
| C6-C7-F9 | 110.3 |
| F8-C7-F9 | 106.1 |
| C2-C10-O11 | 122.9 |
| C2-C10-O12 | 114.3 |
| O11-C10-O12 | 122.8 |

### O=NOC[C@H](O)CCc1ccccc1

| bond | length (Å) |
| --- | --- |
| O1=N2 | 1.169 |
| N2-O3 | 1.426 |
| O3-C4 | 1.434 |
| C4-C5 | 1.514 |
| C5-O6 | 1.419 |
| C5-C7 | 1.515 |
| C7-C8 | 1.531 |
| C8-C9 | 1.504 |
| C9:C10 | 1.396 |
| C10:C11 | 1.390 |
| C11:C12 | 1.391 |
| C12:C13 | 1.390 |
| C13:C14 | 1.391 |
| C14:C9 | 1.394 |

| angle | value (degrees) |
| --- | --- |
| O1-N2-O3 | 110.8 |
| N2-O3-C4 | 110.1 |
| O3-C4-C5 | 108.7 |
| C4-C5-O6 | 110.4 |
| C4-C5-C7 | 110.6 |
| O6-C5-C7 | 107.7 |
| C5-C7-C8 | 113.0 |
| C7-C8-C9 | 112.5 |
| C8-C9-C10 | 120.5 |
| C8-C9-C14 | 120.9 |
| C10-C9-C14 | 118.5 |
| C9-C10-C11 | 120.9 |
| C10-C11-C12 | 120.0 |
| C11-C12-C13 | 119.6 |

### CC(=O)OC(=O)C(=O)S(C)(=O)=O

| bond | length (Å) |
| --- | --- |
| C1-C2 | 1.486 |
| C2=O3 | 1.200 |
| C2-O4 | 1.378 |
| O4-C5 | 1.369 |
| C5=O6 | 1.188 |
| C5-C7 | 1.537 |
| C7=O8 | 1.192 |
| C7-S9 | 1.854 |
| S9-C10 | 1.758 |
| S9=O11 | 1.435 |
| S9=O12 | 1.430 |

| angle | value (degrees) |
| --- | --- |
| C1-C2-O3 | 127.5 |
| C1-C2-O4 | 110.7 |
| O3-C2-O4 | 121.8 |
| C2-O4-C5 | 118.5 |
| O4-C5-O6 | 120.9 |
| O4-C5-C7 | 118.1 |
| O6-C5-C7 | 120.9 |
| C5-C7-O8 | 122.8 |
| C5-C7-S9 | 116.8 |
| O8-C7-S9 | 119.7 |
| C7-S9-C10 | 101.4 |
| C7-S9-O11 | 108.3 |
| C7-S9-O12 | 105.4 |
| C10-S9-O11 | 110.1 |